**Electron affinities of radicals (calculated, gas phase, 298.15 K, ±0.4 kcal/mol)**

radical: anion; electron affinity (kcal/mol)
CC(C)(C[NH])CBr: CC(C)(C[NH-])CBr; 26.2
[NH]CCNC[N+](=O)[O-]: [NH-]CCNC[N+](=O)[O-]; 31.0
[O]OCc1ccco1: [O-]OCc1ccco1; 34.3
O=C([CH]F)NCO: O=C([CH-]F)NCO; 41.3
[O]CNC(=O)CF: O=C(CF)NC[O-]; 60.5
[CH2]S(=O)(=O)C=CC=N: [CH2-]S(=O)(=O)C=CC=N; 62.3
O=C(CF)[N]CO: O=C(CF)[N-]CO; 76.3
[O]C(F)(F)c1nnsn1: [O-]C(F)(F)c1nnsn1; 101.7